House of single atoms of C, C16, calculated:

Start (Å):
C (-2.94, 0.09, 0.06); C (-1.55, -0.03, -0.04); C (-0.07, -0.13, 0.10); C (1.18, 0.06, -0.01); C (2.53, 0.15, -0.03); C (2.85, 1.03, 0.00); C (3.00, 2.37, 0.06); C (2.83, 3.69, -0.05); C (2.01, 4.73, 0.07); C (1.20, 5.77, 0.08); C (0.14, 6.60, -0.05); C (-0.83, 5.90, 0.02); C (-1.89, 4.99, 0.01); C (-2.73, 4.06, 0.02); C (-2.89, 2.79, -0.02); C (-2.84, 1.43, 0.00)

Relaxed: C16
Energy released: 13.8 eV, ±2%

---

Ladder of single atoms of C and O, C10O7:

Start (Å):
C -0.06 -0.01 -0.08
O 0.01 1.25 0.02
C -0.13 2.46 0.05
C -0.15 3.68 0.07
O 0.00 4.97 0.04
O 0.07 6.30 -0.00
C -0.04 7.41 0.12
C 2.61 0.02 -0.01
O 2.60 1.28 0.02
C 2.52 2.38 -0.01
O 2.63 3.66 0.01
C 2.58 4.98 0.01
C 2.60 6.25 0.05
O 2.63 7.38 -0.15
O 1.29 1.42 0.01
C 1.34 3.90 0.05
C 1.33 6.30 0.04

Relaxed: C7O3, CO2 and 2 CO (carbon monoxide)
Energy released: 6258 kJ/mol, ±2%

Heated to 2200 K, 1.5 ps at each temperature: C5O, CO2 (carbon dioxide) and 4 CO (carbon monoxide)

---

Wheel of single atoms of S, S27:

Start (Å):
S 6.20 -0.04 0.00
S 5.70 2.05 0.08
S 4.59 3.91 0.08
S 3.17 5.40 -0.12
S 1.06 5.93 0.03
S -0.92 5.88 -0.10
S -3.12 5.37 0.03
S -4.66 3.81 -0.04
S -5.66 2.03 -0.04
S -6.17 -0.07 -0.01
S -5.71 -2.19 0.00
S -4.59 -3.85 0.05
S -3.17 -5.34 -0.05
S -1.07 -5.97 -0.05
S 0.99 -5.90 -0.05
S 3.18 -5.32 -0.05
S 4.63 -3.89 0.02
S 5.72 -2.11 -0.00
S -4.10 0.04 0.02
S -2.05 0.03 0.03
S -0.00 0.05 0.00
S 2.11 0.10 -0.04
S 4.16 -0.06 0.00
S -0.12 -4.24 0.02
S -0.05 -2.10 -0.02
S 0.09 2.05 -0.10
S 0.10 4.10 0.05

Relaxed: 2 S7, S6, S4 and S3
Energy released: 568 kcal/mol, ±2%

Heated to 2200 K, 1.5 ps at each temperature: S7, S6, 2 S4 and 3 S2